**Computed reaction enthalpies from bond strengths (gas phase, 298.15 K, bond dissociation enthalpies in kJ/mol, machine-learned potential, ±3 kJ/mol)**

CC(=O)Nc1cccc(C(=O)NCO)c1 + ammonia, N -> acetamide, CC(N)=O + Nc1cccc(C(=O)NCO)c1: ΔH 7 kJ/mol
  broken: C-N in CC(=O)Nc1cccc(C(=O)NCO)c1 352, N-H in ammonia, N 449
  formed: C-N in acetamide, CC(N)=O 410, N-H in Nc1cccc(C(=O)NCO)c1 384

CC(=O)Nc1cccc(C(=O)NC[N+](=O)[O-])c1 + hydrogen, [H][H] -> acetamidobenzene, CC(=O)Nc1ccccc1 + O=CNC[N+](=O)[O-]: ΔH 1 kJ/mol
  broken: C-C in CC(=O)Nc1cccc(C(=O)NC[N+](=O)[O-])c1 439, H-H in hydrogen, [H][H] 435
  formed: C-H in acetamidobenzene, CC(=O)Nc1ccccc1 471, C-H in O=CNC[N+](=O)[O-] 402

CC(=O)OCNC(=O)c1cccc(C(C)(C)C)c1 + chlorine, ClCl -> CC(=O)OCNC(=O)c1cc(C(C)(C)C)ccc1Cl + hydrogen chloride, Cl: ΔH -113 kJ/mol
  broken: C-H in CC(=O)OCNC(=O)c1cccc(C(C)(C)C)c1 466, Cl-Cl in chlorine, ClCl 242
  formed: C-Cl in CC(=O)OCNC(=O)c1cc(C(C)(C)C)ccc1Cl 390, H-Cl in hydrogen chloride, Cl 431

CC(=O)OCNC(=O)c1cccc(C)c1 + chloromethane, CCl -> CCNC(=O)c1cccc(C)c1 + CC(=O)OCl: ΔH 164 kJ/mol
  broken: C-O in CC(=O)OCNC(=O)c1cccc(C)c1 359, C-Cl in chloromethane, CCl 350
  formed: C-C in CCNC(=O)c1cccc(C)c1 348, O-Cl in CC(=O)OCl 197